# Calculated geometry (isolated molecules, Å, at the energy minimum)

## C[Si](C)(CCNC=O)c1ccccc1, C11H17NOSi

31
C[Si](C)(CCNC=O)c1ccccc1 C11H17NOSi
C -2.9247 -1.6858 -1.2535
H -1.3919 2.8079 1.5824
H 1.5261 1.6824 -1.3743
H -3.6517 -2.3549 -1.6925
C -2.1536 -0.8615 -2.0649
H 1.0651 -2.3341 -1.9302
C -1.8264 -0.7783 0.6874
C 1.5633 0.1419 1.5362
C -1.0335 0.0587 -0.1110
H 1.0711 -0.5407 2.2382
H -1.7169 -0.7562 1.7662
C -1.2196 0.0014 -1.4971
C -0.5951 2.1959 2.0069
H 0.2782 2.9060 -1.0921
Si 0.2430 1.1814 0.6795
H 3.0284 0.0131 -0.0603
H -2.2766 -0.8901 -3.1389
H 0.1156 2.8605 2.5007
H -0.6159 0.6222 -2.1468
C 2.5170 -0.6469 0.6378
H 1.3507 -2.3924 0.2835
C 1.6544 -1.5102 -1.5046
H 2.1615 0.8197 2.1547
C 1.0254 2.2755 -0.6076
H 1.7654 2.9335 -0.1478
N 1.8434 -1.6451 -0.1732
H -1.0405 1.5577 2.7719
H -3.3625 -2.2764 0.7654
O 2.0829 -0.5954 -2.1825
C -2.7609 -1.6425 0.1282
H 3.2783 -1.1472 1.2380

Rotational constants (GHz): 0.727, 0.554, 0.424

## CC(C)(C)CCc1cccc(-c2ccccc2)c1, C18H22

40
CC(C)(C)CCc1cccc(-c2ccccc2)c1 C18H22
H -4.2481 1.0928 1.6906
H -3.5639 2.3161 0.6166
H -2.2614 -0.2969 1.3717
H -4.4901 1.1093 -2.0103
C 5.7724 0.5870 -0.4414
H 6.7670 0.1747 -0.5371
H -3.1360 0.0342 -2.3377
C -3.5735 0.3134 -0.2198
C -4.1772 1.4143 0.6504
C 0.1697 -2.2694 1.1675
C 1.0414 -0.4647 -0.1474
H -0.6522 -2.9161 1.4477
H 6.3700 2.5773 -0.9862
C 2.4741 -1.6046 1.4074
C 5.5496 1.9355 -0.6984
H -2.8383 1.6720 -1.7453
H -1.5836 0.9262 0.3175
C 1.4149 -2.4281 1.7655
C 3.2095 1.6264 -0.2113
C -4.4697 -0.9214 -0.1468
H 3.4354 -1.7188 1.8894
C 2.2986 -0.6094 0.4425
C -0.0299 -1.2843 0.2021
H 4.0824 3.5008 -0.7713
C 3.4210 0.2698 0.0493
H -5.4866 -0.6700 -0.4516
H -4.5106 -1.3119 0.8717
C -2.1718 0.0029 0.3228
H 2.2161 2.0398 -0.1011
H -1.2543 -0.7871 -1.4667
H -4.1156 -1.7167 -0.8024
H 0.9011 0.2861 -0.9163
C 4.2638 2.4520 -0.5818
H -5.1796 1.6733 0.3065
C -1.3819 -1.0755 -0.4224
H -1.9324 -2.0170 -0.4113
C 4.7174 -0.2376 -0.0709
H 1.5593 -3.1926 2.5162
H 4.8940 -1.2902 0.1049
C -3.5008 0.8083 -1.6628

Rotational constants (GHz): 0.810, 0.178, 0.154

## COc1c(Cl)cc(C(N)=O)cc1OCCNN, C10H14ClN3O3

31
COc1c(Cl)cc(C(N)=O)cc1OCCNN C10H14ClN3O3
O -0.7824 -2.2696 0.7078
H 1.1874 0.0665 4.0411
H 0.1599 -1.6981 -5.3162
C -0.0203 -0.0207 0.3617
C 0.8858 0.0505 3.0044
H -2.6256 -2.0694 1.6405
H 0.7654 1.9904 0.2412
C 0.2378 -1.0773 2.5097
Cl -0.0253 -2.4303 3.5469
O -0.4950 -0.1567 -0.8972
H 3.0603 3.1152 3.9654
H -0.0818 -1.4327 -2.8834
C 1.0741 1.1401 2.1658
H -0.6144 1.2405 -3.8873
H 0.8536 1.0676 -1.8739
H -1.3356 -1.8290 -4.6678
C 0.6130 1.1120 0.8486
H -2.5227 -1.3842 -0.0063
H -1.8324 0.2571 -3.0685
H -2.5374 -3.1489 0.2299
C -0.2114 -1.1384 1.1971
C -0.2238 0.8991 -1.8202
H 2.8789 1.4102 4.0220
C 1.7457 2.3993 2.6163
C -2.2070 -2.2010 0.6420
N -0.0140 -0.7197 -3.6007
O 1.5889 3.4527 2.0282
H -0.7205 1.8156 -1.4951
C -0.7542 0.4469 -3.1549
N 2.5189 2.3008 3.7363
N -0.5659 -1.1884 -4.8336

Rotational constants (GHz): 0.497, 0.259, 0.179

## O=C[C@@H]1NC(=O)[C@@H]1c1cccs1, C8H7NO2S

19
O=C[C@@H]1NC(=O)[C@@H]1c1cccs1 C8H7NO2S
O 2.4318 -1.3614 0.0642
C 0.9544 1.7298 -0.7719
H 0.0722 1.0755 1.7527
H 0.7810 -2.2157 -0.7150
C -1.6204 -0.2794 2.2300
H 2.9378 1.0235 -1.1699
S -2.2277 -0.9155 -0.1652
N 1.9491 0.9877 -1.3617
O 0.9482 2.7855 -0.2067
C 1.1274 -0.1957 -1.5593
H -1.6290 -0.2084 3.3062
H -0.7418 0.9403 -1.9311
C -0.9019 0.1601 0.0650
C -0.6974 0.4086 1.3942
H 1.0702 -0.5441 -2.5929
H -3.3066 -1.6514 1.8937
C -0.1096 0.6524 -1.0928
C -2.5056 -1.0368 1.5204
C 1.4679 -1.3549 -0.6600

Rotational constants (GHz): 1.345, 0.644, 0.566